Calculated bond dissociation enthalpy by substituent (isolated molecules, 298.15 K, ±0.5 kcal/mol)

substituent      molecule                    product                                bond dissociation enthalpy (kcal/mol)
phenyl           CS(=O)(=O)CCCCc1ccccc1      [CH2]CCS(C)(=O)=O + [CH2]c1ccccc1      78.3
ethynyl          C#CCCCCS(C)(=O)=O           C#C[CH2] + [CH2]CCS(C)(=O)=O           79.6
dimethylamino    CN(C)CCCCS(C)(=O)=O         [CH2]N(C)C + [CH2]CCS(C)(=O)=O         82.2
formyl           CS(=O)(=O)CCCCC=O           [CH2]CCS(C)(=O)=O + [CH2]C=O           83.7
acetamido        CC(=O)NCCCCS(C)(=O)=O       [CH2]NC(C)=O + [CH2]CCS(C)(=O)=O       85.6
acetyl           CC(=O)CCCCS(C)(=O)=O        [CH2]C(C)=O + [CH2]CCS(C)(=O)=O        86.0
cyclopropyl      CS(=O)(=O)CCCCC1CC1         [CH2]CCS(C)(=O)=O + [CH2]C1CC1         86.8
carboxy          CS(=O)(=O)CCCCC(=O)O        [CH2]CCS(C)(=O)=O + [CH2]C(=O)O        86.9
methoxycarbonyl  COC(=O)CCCCS(C)(=O)=O       [CH2]C(=O)OC + [CH2]CCS(C)(=O)=O       87.0
methoxy          COCCCCS(C)(=O)=O            [CH2]OC + [CH2]CCS(C)(=O)=O            87.4
carbamoyl        CS(=O)(=O)CCCCC(N)=O        [CH2]CCS(C)(=O)=O + [CH2]C(N)=O        88.1
ethyl            CCCCCCS(C)(=O)=O            [CH2]CC + [CH2]CCS(C)(=O)=O            89.4
aminomethyl      CS(=O)(=O)CCCCCN            [CH2]CCS(C)(=O)=O + [CH2]CN            89.7
chloro           CS(=O)(=O)CCCCCl            [CH2]CCS(C)(=O)=O + [CH2]Cl            89.8
H                CCCCS(C)(=O)=O              [CH3] + [CH2]CCS(C)(=O)=O              90.0
benzyl           CS(=O)(=O)CCCCCc1ccccc1     [CH2]CCS(C)(=O)=O + [CH2]Cc1ccccc1     90.4
acetoxy          CC(=O)OCCCCS(C)(=O)=O       [CH2]OC(C)=O + [CH2]CCS(C)(=O)=O       90.6
bromo            CS(=O)(=O)CCCCBr            [CH2]CCS(C)(=O)=O + [CH2]Br            91.1
nitro            CS(=O)(=O)CCCC[N+](=O)[O-]  [CH2]CCS(C)(=O)=O + [CH2][N+](=O)[O-]  92.5
methylsulfonyl   CS(=O)(=O)CCCCS(C)(=O)=O    [CH2]S(C)(=O)=O + [CH2]CCS(C)(=O)=O    95.5

substituent      molecule                 product                          bond dissociation enthalpy (kcal/mol)
trimethylsilyl   C[Si](C)(C)C(O)c1ccccc1  C[Si](C)(C)C(O)c1c[c]ccc1 + [H]  112.4
vinyl            C=CC(O)c1ccccc1          C=CC(O)c1c[c]ccc1 + [H]          112.4
cyclopropyl      OC(c1ccccc1)C1CC1        OC(c1c[c]ccc1)C1CC1 + [H]        112.4
dimethylamino    CN(C)C(O)c1ccccc1        CN(C)C(O)c1c[c]ccc1 + [H]        112.6
phenoxy          OC(Oc1ccccc1)c1ccccc1    OC(Oc1ccccc1)c1c[c]ccc1 + [H]    112.6
methoxycarbonyl  COC(=O)C(O)c1ccccc1      COC(=O)C(O)c1c[c]ccc1 + [H]      112.7
mercapto         OC(S)c1ccccc1            OC(S)c1c[c]ccc1 + [H]            112.8
chloro           OC(Cl)c1ccccc1           OC(Cl)c1c[c]ccc1 + [H]           112.8

substituent      molecule                    product                              bond dissociation enthalpy (kcal/mol)
formyl           Nc1ccc(CSCC=O)cc1           Nc1ccc(CS[CH]C=O)cc1 + [H]           84.5
phenyl           Nc1ccc(CSCc2ccccc2)cc1      Nc1ccc(CS[CH]c2ccccc2)cc1 + [H]      85.1
4-methoxyphenyl  COc1ccc(CSCc2ccc(N)cc2)cc1  COc1ccc([CH]SCc2ccc(N)cc2)cc1 + [H]  85.9
tert-butyl       CC(C)(C)CSCc1ccc(N)cc1      CC(C)(C)[CH]SCc1ccc(N)cc1 + [H]      93.6
H                CSCc1ccc(N)cc1              [CH2]SCc1ccc(N)cc1 + [H]             94.0
bromo            Nc1ccc(CSCBr)cc1            Nc1ccc(CS[CH]Br)cc1 + [H]            94.6